Bond dissociation enthalpies, computed (isolated molecules, 298.15 K, machine-learned potential, ±0.02 eV):

**NCC(=O)C(=O)CC(N)=O**

| bond | radicals formed | bond dissociation enthalpy (eV) |
| --- | --- | --- |
| C-N | [NH2] (amino radical) + [CH2]C(=O)C(=O)CC(N)=O | 3.445 |
| C-C | [CH2]N + NC(=O)CC(=O)[C]=O | 3.294 |
| C-C | NC[C]=O + NC(=O)C[C]=O | 3.186 |
| C-C | NCC(=O)[C]=O + [CH2]C(N)=O | 3.486 |
| C-C | [CH2]C(=O)C(=O)CN + N[C]=O | 3.471 |
| C-N | NCC(=O)C(=O)C[C]=O + [NH2] (amino radical) | 4.352 |
| N-H | [NH]CC(=O)C(=O)CC(N)=O + [H] (hydrogen atom) | 4.371 |
| C-H | N[CH]C(=O)C(=O)CC(N)=O + [H] (hydrogen atom) | 3.048 |
| C-H | NCC(=O)C(=O)[CH]C(N)=O + [H] (hydrogen atom) | 3.928 |
| N-H | [NH]C(=O)CC(=O)C(=O)CN + [H] (hydrogen atom) | 4.919 |

**CN(CBr)C(=O)CC(N)=O**

| bond | radicals formed | bond dissociation enthalpy (eV) |
| --- | --- | --- |
| C-N | [CH3] (methyl radical) + NC(=O)CC(=O)[N]CBr | 4.041 |
| C-N | C[N]C(=O)CC(N)=O + [CH2]Br | 4.000 |
| C-Br | [CH2]N(C)C(=O)CC(N)=O + [Br] (bromine atom) | 2.805 |
| C-N | C[N]CBr + NC(=O)C[C]=O | 4.094 |
| C-C | CN([C]=O)CBr + [CH2]C(N)=O | 3.700 |
| C-C | [CH2]C(=O)N(C)CBr + N[C]=O | 3.703 |
| C-N | CN(CBr)C(=O)C[C]=O + [NH2] (amino radical) | 4.419 |
| C-H | [CH2]N(CBr)C(=O)CC(N)=O + [H] (hydrogen atom) | 4.168 |
| C-H | CN([CH]Br)C(=O)CC(N)=O + [H] (hydrogen atom) | 4.203 |
| C-H | CN(CBr)C(=O)[CH]C(N)=O + [H] (hydrogen atom) | 4.074 |
| N-H | CN(CBr)C(=O)CC([NH])=O + [H] (hydrogen atom) | 4.984 |